**Reaction enthalpies from bond strengths, calculated (isolated molecules, 298.15 K, bond dissociation enthalpies in kcal/mol, machine-learned potential, ±0.5 kcal/mol)**

N#CCc1cccnn1 + bromine (BrBr) → N#CCBr + Brc1cccnn1
Broken: C-C in N#CCc1cccnn1 93.1, Br-Br in bromine (BrBr) 46.0
Formed: C-Br in N#CCBr 58.0, C-Br in Brc1cccnn1 77.4
ΔH = 139.1 - 135.4 = 3.7 kcal/mol